Bond dissociation enthalpies (computed, gas phase, 298.15 K, machine-learned potential, ±2 kJ/mol):

C=Cc1ccc2cc(C(=O)O)oc2c1

{"bond": "C-H", "radicals_formed": "C=[C]c1ccc2cc(C(=O)O)oc2c1 + [H]", "bond_dissociation_enthalpy_kj_per_mol": 427.4}
{"bond": "C-O", "radicals_formed": "C=Cc1ccc2cc([C]=O)oc2c1 + [OH]", "bond_dissociation_enthalpy_kj_per_mol": 454.7}
{"bond": "O-H", "radicals_formed": "C=Cc1ccc2cc(C([O])=O)oc2c1 + [H]", "bond_dissociation_enthalpy_kj_per_mol": 462.4}
{"bond": "C-H", "radicals_formed": "[CH]=Cc1ccc2cc(C(=O)O)oc2c1 + [H]", "bond_dissociation_enthalpy_kj_per_mol": 464.3}
{"bond": "C-C", "radicals_formed": "C=Cc1ccc2c[c]oc2c1 + O=[C]O", "bond_dissociation_enthalpy_kj_per_mol": 468.2}
{"bond": "C-H", "radicals_formed": "C=Cc1[c]cc2cc(C(=O)O)oc2c1 + [H]", "bond_dissociation_enthalpy_kj_per_mol": 471.8}
{"bond": "C-H", "radicals_formed": "C=Cc1c[c]c2cc(C(=O)O)oc2c1 + [H]", "bond_dissociation_enthalpy_kj_per_mol": 475.7}
{"bond": "C-H", "radicals_formed": "C=Cc1[c]c2oc(C(=O)O)cc2cc1 + [H]", "bond_dissociation_enthalpy_kj_per_mol": 482.1}
{"bond": "C-C", "radicals_formed": "[CH]=C + O=C(O)c1cc2cc[c]cc2o1", "bond_dissociation_enthalpy_kj_per_mol": 487.1}
{"bond": "C-H", "radicals_formed": "C=Cc1ccc2[c]c(C(=O)O)oc2c1 + [H]", "bond_dissociation_enthalpy_kj_per_mol": 506.3}

O=CC1CCC(CO)CC1

{"bond": "C-C", "radicals_formed": "[CH]=O + OCC1CC[CH]CC1", "bond_dissociation_enthalpy_kj_per_mol": 347.3}
{"bond": "C-C", "radicals_formed": "O=CC1CC[CH]CC1 + [CH2]O", "bond_dissociation_enthalpy_kj_per_mol": 360.2}
{"bond": "C-H", "radicals_formed": "O=C[C]1CCC(CO)CC1 + [H]", "bond_dissociation_enthalpy_kj_per_mol": 364.7}
{"bond": "C-H", "radicals_formed": "O=[C]C1CCC(CO)CC1 + [H]", "bond_dissociation_enthalpy_kj_per_mol": 373.4}
{"bond": "C-O", "radicals_formed": "[CH2]C1CCC(C=O)CC1 + [OH]", "bond_dissociation_enthalpy_kj_per_mol": 394.4}
{"bond": "C-H", "radicals_formed": "O=CC1CCC([CH]O)CC1 + [H]", "bond_dissociation_enthalpy_kj_per_mol": 398.7}
{"bond": "C-H", "radicals_formed": "O=CC1CC[C](CO)CC1 + [H]", "bond_dissociation_enthalpy_kj_per_mol": 409.2}
{"bond": "C-H", "radicals_formed": "O=CC1[CH]CC(CO)CC1 + [H]", "bond_dissociation_enthalpy_kj_per_mol": 415.6}
{"bond": "C-H", "radicals_formed": "O=CC1C[CH]C(CO)CC1 + [H]", "bond_dissociation_enthalpy_kj_per_mol": 416.6}
{"bond": "O-H", "radicals_formed": "[O]CC1CCC(C=O)CC1 + [H]", "bond_dissociation_enthalpy_kj_per_mol": 437.9}

CN(C)c1ncccc1F

{"bond": "C-N", "radicals_formed": "[CH3] + C[N]c1ncccc1F", "bond_dissociation_enthalpy_kj_per_mol": 305.1}
{"bond": "C-H", "radicals_formed": "[CH2]N(C)c1ncccc1F + [H]", "bond_dissociation_enthalpy_kj_per_mol": 385.9}
{"bond": "C-N", "radicals_formed": "C[N]C + Fc1[c]nccc1", "bond_dissociation_enthalpy_kj_per_mol": 394.5}
{"bond": "C-H", "radicals_formed": "CN(C)c1n[c]ccc1F + [H]", "bond_dissociation_enthalpy_kj_per_mol": 451.9}
{"bond": "C-H", "radicals_formed": "CN(C)c1nc[c]cc1F + [H]", "bond_dissociation_enthalpy_kj_per_mol": 477.9}
{"bond": "C-H", "radicals_formed": "CN(C)c1ncc[c]c1F + [H]", "bond_dissociation_enthalpy_kj_per_mol": 479.3}
{"bond": "C-F", "radicals_formed": "CN(C)c1[c]cccn1 + [F]", "bond_dissociation_enthalpy_kj_per_mol": 506.1}